Electron affinities of radicals (calculated, isolated molecules, 298.15 K, machine-learned potential, ±2 kJ/mol):

radical: anion; electron affinity (kJ/mol)
- CN(C)[CH]C(=O)c1cccc(C#N)c1: CN(C)[CH-]C(=O)c1cccc(C#N)c1; 170
- CO[CH]C(=O)C=CCN(C)C: CO[CH-]C(=O)C=CCN(C)C; 171
- [O]CCCC=C=CC1CCC1: [O-]CCCC=C=CC1CCC1; 187
- O=C1[CH]C(Cc2ccccc2)CCN1C(F)(F)F: O=C1[CH-]C(Cc2ccccc2)CCN1C(F)(F)F; 202
- [CH2]C(=O)OCOC(=O)c1cccc([N+](=O)[O-])c1: [CH2-]C(=O)OCOC(=O)c1cccc([N+](=O)[O-])c1; 233
- CC(C)(C)C(O)C=CC([O])=O: CC(C)(C)C(O)C=CC(=O)[O-]; 376